Enthalpies of isomers, calculated (isolated molecules, 298.15 K)

**C5H5N5O6 (±0.7 kcal/mol)**

isomer: relative enthalpy (kcal/mol)
- N[C@@H](OC(=O)c1nnon1)C(=O)NC(=O)O: 0.0
- CO/C(=N/O)c1nnn(C(=O)O)c1[N+](=O)[O-]: 104.0

**C10H15NO2S (±0.6 kcal/mol)**

- CCS(=O)(=O)NCCc1ccccc1: 0.0
- CS(=O)(=O)c1cccc(CCCN)c1: 6.1

**C6H7F3O3 (±0.2 kcal/mol)**

- COC(=O)/C=C\[C@@H](O)C(F)(F)F: 0.0
- COC(=O)/C=C/[C@@H](O)C(F)(F)F: 0.1

**C11H11N (±0.2 kcal/mol)**

- CC/C=C/c1ccc(C#N)cc1: 0.0
- CC/C=C\c1ccc(C#N)cc1: 2.1

**C7H5NO (±0.4 kcal/mol)**

- N#Cc1ccc(O)cc1: 0.0
- c1cc2cocc2cn1: 22.9
- C#Cc1ccnc(O)c1: 30.8
- C#Cc1cnccc1O: 35.1
- c1ccc2nocc2c1: 35.3
- C#Cc1ccncc1O: 38.3
- C#CC(=C=O)CCC#N: 62.8
- C#Cc1cc(C=C)no1: 82.4

**C10H16O3 (±0.6 kcal/mol)**

- CC(C)[C@@H]1CCC(=O)[C@H](C(=O)O)C1: 0.0
- CC[C@@H]1CCC(=O)[C@H](OC(C)=O)C1: 5.7
- CC[C@@H]1CCC(=O)[C@H](C(=O)OC)C1: 10.4
- C=CC[C@@H](CCC(C)=O)OC(C)=O: 21.5
- CC(=O)OCC(=O)/C=C/C(C)(C)C: 22.3
- CC(C)(C)C(O)(O)Cc1ccco1: 24.3
- C=C[C@@H](CC(=O)O)C[C@H](C=C)OC: 44.2
- COCCOC(=O)/C=C/C1CCC1: 59.0